**Isomers, calculated (isolated molecules, 298.15 K)**

C5H10O3S (±0.008 eV):

isomer	ΔH relative to the lowest isomer listed (eV)
CS(=O)(=O)/C=C\CCO	0.005
CS(=O)(=O)/C=C/CCO	0.000

C5H12N2O4S2 (±0.01 eV):

isomer	ΔH relative to the lowest isomer listed (eV)
CCO[C@@H]1SC[C@]1(NO)S(N)(=O)=O	0.009
CCO[C@@H]1SC[C@@]1(NO)S(N)(=O)=O	0.000

C11H13NO2 (±0.03 eV):

isomer	ΔH relative to the lowest isomer listed (eV)
O=C[C@@]1(Cc2ccccc2)CNCO1	1.342
O=C(O)[C@@H]1CCCNc2ccccc21	0.000
O=C(Oc1ccncc1)C1CCCC1	0.620
CC(=O)Nc1ccc2c(c1)COCC2	0.387
CO[C@@H](CO)c1ccc2c[nH]cc2c1	1.454

C8H11BrO2 (±0.009 eV):

isomer	ΔH relative to the lowest isomer listed (eV)
O=C(/C=C/Br)OCC1CCC1	0.000
O=C(/C=C\Br)OCC1CCC1	0.122

C7H15NS (±0.008 eV):

isomer	ΔH relative to the lowest isomer listed (eV)
CC[C@@H]1CC[C@H](N)CS1	0.008
CC[C@@H]1CC[C@@H](N)CS1	0.000

C14H17NS (±0.011 eV):

isomer	ΔH relative to the lowest isomer listed (eV)
C=CC/C=C\S[C@@H](C=C)c1ccc(N)cc1	0.037
C=CC/C=C/S[C@@H](C=C)c1ccc(N)cc1	0.000

C16H17ClN2O2S2 (±0.014 eV):

isomer	ΔH relative to the lowest isomer listed (eV)
CSc1cc(Cl)cc(CNc2ccc(/C=N/OCO)cc2S)c1	0.000
CSc1cc(Cl)cc(CNc2ccc(/C=N\OCO)cc2S)c1	0.111

C6H13NO2 (±0.018 eV):

isomer	ΔH relative to the lowest isomer listed (eV)
CC(=O)C[C@@H](CN)CO	0.344
CCCN(C=O)COC	0.542
COC[C@@H](N=O)C(C)C	2.963
CC(C)CN(C=O)CO	0.000
CCC[C@@H](COC)N=O	3.005
CCN(C=O)CCOC	0.670